A distorted molecule: calculated positions (Å), displacements from the relaxed shape (Å), forces (eV/Å, ±0.009) and work on the way back, half of force times distance (eV); atoms in the order of the SMILES, hydrogens last

## C[Si](C)(C)[C@@H]1N[C@H]1c1ccccc1

atom x y z dx dy dz Fx Fy Fz work
C1 2.488 2.833 0.020 0.000 0.000 0.000 0.013 0.006 0.010 0.000
Si2 1.295 1.666 0.854 0.000 0.000 0.000 0.169 -0.098 -0.240 0.000
C3 2.211 0.519 2.006 0.000 0.000 0.000 2.417 -1.966 -1.890 0.000
C4 0.012 2.645 1.801 0.000 0.000 0.000 0.027 -0.035 0.045 0.000
C5 0.436 0.637 -0.444 0.000 0.000 0.000 0.011 0.000 -0.003 0.000
N6 -0.745 1.132 -1.199 0.000 0.000 0.000 0.000 0.002 0.014 0.000
C7 -0.927 0.063 -0.216 0.000 0.000 0.000 -0.016 -0.012 -0.006 0.000
C8 -1.282 -1.283 -0.732 0.000 0.000 0.000 0.001 -0.012 0.015 0.000
C9 -1.756 -2.257 0.146 0.000 0.000 0.000 0.002 0.026 -0.022 0.000
C10 -2.059 -3.535 -0.312 0.000 0.000 0.000 -0.007 -0.010 0.014 0.000
C11 -1.892 -3.849 -1.655 0.000 0.000 0.000 0.001 -0.029 -0.001 0.000
C12 -1.423 -2.879 -2.537 0.000 0.000 0.000 -0.004 0.005 -0.002 0.000
C13 -1.120 -1.603 -2.080 0.000 0.000 0.000 -0.015 -0.019 0.022 0.000
H14 1.970 3.501 -0.668 0.000 0.000 0.000 -0.009 0.008 -0.002 0.000
H15 3.237 2.283 -0.552 0.000 0.000 0.000 -0.020 -0.002 0.018 0.000
H16 3.015 3.449 0.752 0.000 0.000 0.000 -0.006 -0.005 -0.007 0.000
H17 3.156 -0.266 1.294 0.218 -0.182 -0.164 -2.972 2.462 2.262 0.733
H18 2.753 1.077 2.772 0.000 0.000 0.000 0.225 -0.160 -0.113 0.000
H19 1.523 -0.162 2.508 0.000 0.000 0.000 0.180 -0.216 -0.110 0.000
H20 -0.673 1.997 2.349 0.000 0.000 0.000 -0.022 -0.002 0.006 0.000
H21 -0.580 3.292 1.151 0.000 0.000 0.000 0.020 -0.014 -0.009 0.000
H22 0.507 3.288 2.529 0.000 0.000 0.000 -0.004 0.013 0.009 0.000
H23 1.067 0.018 -1.079 0.000 0.000 0.000 -0.004 0.009 0.014 0.000
H24 -1.064 2.007 -0.798 0.000 0.000 0.000 -0.005 0.008 0.000 0.000
H25 -1.414 0.329 0.716 0.000 0.000 0.000 0.001 0.003 -0.001 0.000
H26 -1.890 -2.012 1.192 0.000 0.000 0.000 0.000 -0.001 0.007 0.000
H27 -2.428 -4.280 0.379 0.000 0.000 0.000 0.006 0.009 -0.013 0.000
H28 -2.129 -4.841 -2.014 0.000 0.000 0.000 0.001 0.016 0.001 0.000
H29 -1.300 -3.117 -3.584 0.000 0.000 0.000 0.003 -0.001 -0.004 0.000
H30 -0.773 -0.837 -2.760 0.000 0.000 0.000 0.008 0.017 -0.014 0.000

Sum of the work: 0.733 eV. Energy above the relaxed shape: 0.995 eV